# Electron affinities of radicals (calculated, isolated molecules, 298.15 K, ±0.4 kcal/mol)

{"radical": "N#C[C]1CCOC1", "anion": "N#C[C-]1CCOC1", "electron_affinity_kcal_per_mol": 35.3}
{"radical": "[O]CCC=CCBr", "anion": "[O-]CCC=CCBr", "electron_affinity_kcal_per_mol": 53.9}